Calculated positions (Å) and forces (eV/Å, ±0.009), distorted molecules. Atoms in the order of the SMILES, hydrogens last

# C#CC/C=C\C=C\[SiH3]

Energy above the relaxed shape: 1.938 eV

{"atoms": ["C", "C", "C", "C", "C", "C", "C", "Si", "H", "H", "H", "H", "H", "H", "H", "H", "H", "H"],
 "positions": [[0.217, -3.589, 2.32], [0.719, -2.676, 1.563], [1.246, -1.625, 0.93], [1.047, -0.226, 1.528], [0.368, 0.829, 0.926], [-0.231, 0.83, -0.537], [-0.644, 1.924, -1.02], [-1.283, 1.994, -2.679], [-0.225, -4.359, 2.908], [2.274, -1.749, 0.774], [0.832, -1.669, -0.179], [1.274, -0.22, 2.547], [0.284, 1.675, 1.458], [-0.033, -0.093, -1.069], [-0.791, 2.857, -0.296], [-2.811, 2.283, -2.646], [-0.717, 3.018, -3.54], [-1.167, 0.6, -3.307]],
 "forces": [[2.395, 4.422, -3.682], [-4.643, -8.315, 7.036], [-0.023, 4.587, -5.223], [-2.445, 0.428, -2.544], [0.735, -5.226, -2.636], [3.992, -3.763, 5.237], [-2.046, 5.74, 0.507], [-2.386, -0.767, -1.776], [0.058, 0.021, -0.126], [1.787, -0.278, -0.128], [0.719, 0.365, 1.923], [0.605, 0.575, 1.427], [-0.48, 3.049, 1.695], [-0.415, 0.185, -0.283], [0.547, -1.985, -1.578], [1.114, -0.135, 0.014], [0.346, 0.243, -0.187], [0.14, 0.852, 0.324]]}

# C=CCCO/C=C/c1ccncc1

Energy above the relaxed shape: 6.489 eV

{"atoms": ["C", "C", "C", "C", "O", "C", "C", "C", "C", "C", "N", "C", "C", "H", "H", "H", "H", "H", "H", "H", "H", "H", "H", "H", "H", "H"],
 "positions": [[-2.056, 4.425, 1.498], [-1.263, 3.717, 0.751], [0.073, 3.174, 1.306], [0.264, 1.572, 0.94], [0.169, 1.449, -0.32], [0.278, 0.291, -0.843], [0.312, -0.907, -0.16], [0.583, -2.223, -0.688], [0.701, -2.502, -2.059], [0.928, -3.805, -2.563], [0.522, -4.876, -1.782], [0.197, -4.552, -0.328], [0.185, -3.361, 0.061], [-2.928, 4.812, 1.238], [-1.871, 4.608, 2.573], [-1.407, 3.619, -0.062], [0.187, 3.252, 2.365], [1.064, 3.624, 0.939], [-0.862, 1.393, 1.36], [1.226, 1.229, 1.472], [0.325, 0.301, -1.893], [0.332, -0.836, 1.022], [1.013, -1.557, -2.59], [1.253, -3.975, -3.476], [-0.127, -5.627, 0.013], [-0.257, -3.267, 0.978]],
 "forces": [[2.012, -0.417, 3.799], [6.252, 1.505, 17.795], [2.037, -1.213, -1.922], [-3.172, 4.165, 8.146], [0.484, 2.151, -5.044], [0.263, -5.09, -0.006], [0.942, 1.941, 2.639], [-2.505, -1.338, -1.859], [2.872, 2.318, 0.242], [-3.71, -0.449, 6.948], [1.435, 2.124, 1.207], [0.175, -9.616, -7.89], [0.484, 5.204, 2.142], [-3.651, 1.542, -1.773], [0.299, -0.269, -0.688], [-3.323, -2.53, -18.591], [-0.515, 0.052, 0.8], [-1.715, 0.072, -0.116], [2.776, -1.438, 0.132], [-1.756, -0.155, -0.822], [-0.079, 0.154, -1.144], [-0.263, -0.238, -2.618], [-0.462, -1.452, -0.302], [1.239, -0.929, -4.242], [0.453, 2.9, 0.468], [-0.569, 1.006, 2.703]]}